**Calculated conformers (gas phase, atoms numbered as in the SMILES, hydrogens last, from a machine-learned potential, ±0.4 kJ/mol)**

CO/C=C/C=C/C=C/c1ccccc1

conformer: shape, relative energy (kJ/mol)
1: C1-O2-C3-C4 1°; C3-C4-C5-C6 180°; C5-C6-C7-C8 180°; C7-C8-C9-C10 -6°, 0.0
2: C1-O2-C3-C4 168°; C3-C4-C5-C6 179°; C5-C6-C7-C8 180°; C7-C8-C9-C10 -4°, 8.1
3: C1-O2-C3-C4 2°; C3-C4-C5-C6 33°; C5-C6-C7-C8 -180°; C7-C8-C9-C10 1°, 13.3
4: C1-O2-C3-C4 0°; C3-C4-C5-C6 -179°; C5-C6-C7-C8 28°; C7-C8-C9-C10 12°, 13.9
5: C1-O2-C3-C4 -163°; C3-C4-C5-C6 31°; C5-C6-C7-C8 -179°; C7-C8-C9-C10 4°, 20.9

CO/C=C/C=C/C=C\c1ccccc1

1: C1-O2-C3-C4 0°; C3-C4-C5-C6 179°; C5-C6-C7-C8 -177°; C7-C8-C9-C10 40°, 0.0
2: C1-O2-C3-C4 -177°; C3-C4-C5-C6 -180°; C5-C6-C7-C8 -177°; C7-C8-C9-C10 -142°, 8.1
3: C1-O2-C3-C4 -2°; C3-C4-C5-C6 -32°; C5-C6-C7-C8 -175°; C7-C8-C9-C10 -142°, 13.3
4: C1-O2-C3-C4 0°; C3-C4-C5-C6 -178°; C5-C6-C7-C8 -36°; C7-C8-C9-C10 139°, 16.5
5: C1-O2-C3-C4 176°; C3-C4-C5-C6 179°; C5-C6-C7-C8 35°; C7-C8-C9-C10 -138°, 24.1